Vibrations (calculated, isolated molecules, harmonic):

**COC(=O)[C@@H]1C[N@]1[C@H]1CO1, C6H9NO3**

Vibrational wavenumbers, cm⁻¹: 30, 58, 132, 162, 165, 217, 257, 313, 347, 414, 438, 561, 686, 752, 800, 854, 869, 896, 935, 987, 1040, 1044, 1072, 1110, 1129, 1143, 1159, 1176, 1185, 1187, 1218, 1251, 1302, 1334, 1422, 1433, 1483, 1497, 1504, 1508, 1523, 1786, 3069, 3120, 3123, 3144, 3152, 3185, 3203, 3224, 3228
Zero-point energy: 399.7 kJ/mol
Entropy at 298.15 K (vibrations below 60 cm^-1 counted as 60): 410.0 J/(mol K)
Rotational constants (GHz): 2.421, 0.916, 0.777

**OCn1cncn1, C3H5N3O**

Vibrational wavenumbers, cm⁻¹: 73, 131, 313, 398, 460, 661, 689, 765, 870, 911, 969, 996, 1045, 1103, 1167, 1202, 1234, 1308, 1354, 1391, 1402, 1441, 1481, 1510, 1553, 3079, 3153, 3267, 3275, 3826
Zero-point energy: 245.4 kJ/mol
Entropy at 298.15 K (vibrations below 60 cm^-1 counted as 60): 328.3 J/(mol K)
Rotational constants (GHz): 7.398, 2.072, 1.796